Reaction enthalpies from bond strengths (computed, gas phase, 298.15 K, bond dissociation enthalpies in kJ/mol, machine-learned potential, ±2 kJ/mol):

O=[N+]([O-])c1ncccc1F + hydrogen sulfide (S) -> O=[N+]([O-])c1ncccc1S + hydrogen fluoride (F)
Broken: C-F in O=[N+]([O-])c1ncccc1F 509, S-H in hydrogen sulfide (S) 380
Formed: C-S in O=[N+]([O-])c1ncccc1S 367, F-H in hydrogen fluoride (F) 570
ΔH = 889 - 937 = -48 kJ/mol